Tautomers (calculated, gas phase, 298.15 K, machine-learned potential, ±0.5 kcal/mol):

tautomer A: tautomer B | ΔH (A to B) (kcal/mol) | ΔG (A to B) (kcal/mol) | B at equilibrium (%)
- CC(C)COC(=O)C(N)CN: CC(C)COC(O)C(N)C=N | 20.6 | 20.9 | <1
- CC(C)COC(=O)C(N)CN: CC(C)COC(O)C(=N)CN | 18.9 | 19.1 | <1
- CC(C)COC(=O)C(N)CN: CC(C)COC(O)=C(N)CN | 23.6 | 23.7 | <1
- CC(C)COC(=O)C(N)CN: CC(C)COC(O)C(N)=CN | 19.7 | 19.7 | <1